## Tautomeric equilibria (computed, gas phase, 298.15 K, machine-learned potential, ±0.4 kcal/mol)

tautomer A,tautomer B,ΔH (A to B) (kcal/mol),ΔG (A to B) (kcal/mol),B at equilibrium (%)
CC(Br)CCC(=N)O,CC(Br)CCC(N)=O,-13.4,-13.5,>99
CC(Br)CC=C(N)O,CC(Br)CCC(N)=O,-23.1,-23.7,>99
CCC#CC=C(O)OC,CCC#CCC(=O)OC,-17.4,-18.0,>99